Electron affinities of radicals, computed (isolated molecules, 298.15 K, ±0.6 kcal/mol)

radical	anion	electron affinity (kcal/mol)
O=C([N]c1cccc([N+](=O)[O-])c1)c1ccc2nc[nH]c2c1	O=C([N-]c1cccc([N+](=O)[O-])c1)c1ccc2nc[nH]c2c1	79.1
O=C(Nc1cccc([N+](=O)[O-])c1)c1ccc2c(c1)[N]C=N2	O=C(Nc1cccc([N+](=O)[O-])c1)c1ccc2nc[n-]c2c1	89.5
[CH2]S(=O)(=O)OCCSC	[CH2-]S(=O)(=O)OCCSC	58.6
[O-][N+]#C[C]1CC1	[O-][N+]#C[C-]1CC1	36.6